Enthalpies of isomers of C11H10F2N4O2S, calculated (isolated molecules, 298.15 K, machine-learned potential, ±0.9 kcal/mol)

isomer: ΔH relative to the lowest isomer listed (kcal/mol)
O=C(NCOc1ccccc1C(F)F)Nc1csnn1: 0.0
O=C(Nc1cc2cnoc2nn1)[C@H]1CSC[C@@H]1C(F)F: 28.7